Reaction enthalpies from bond strengths, computed (gas phase, 298.15 K, bond dissociation enthalpies in kJ/mol, machine-learned potential, ±2 kJ/mol):

C[Si](C)(C)CN=CC1CC1 + O (water) -> C[Si](C)(C)CO + N=CC1CC1; broken C-N in C[Si](C)(C)CN=CC1CC1 305.3, O-H in O (water) 496.4; formed C-O in C[Si](C)(C)CO 365.0, N-H in N=CC1CC1 379.6; ΔH 801.7 - 744.6 = 57.1 kJ/mol